**Computed conformers (gas phase, atoms numbered as in the SMILES, hydrogens last, ±0.1 kcal/mol)**

Nc1cc(Cl)cc(Oc2nccnn2)c1

conformer: shape | ΔE (kcal/mol)
1: H16-N1-C2-C3 156°; C6-C7-O8-C9 -104°; C7-O8-C9-N10 -179° | 0.00
2: H16-N1-C2-C3 -157°; C6-C7-O8-C9 -75°; C7-O8-C9-N10 173° | 0.18
3: H16-N1-C2-C3 156°; C6-C7-O8-C9 76°; C7-O8-C9-N10 7° | 0.40
4: H16-N1-C2-C3 157°; C6-C7-O8-C9 -95°; C7-O8-C9-N10 2° | 0.48

Nc1cc(Cl)ccc1/C=N/C1CCSCC1

1: H17-N1-C2-C3 -171°; C7-C8-C9-N10 178°; C9-N10-C11-C12 -119°; N10 on C11 equatorial; hydrogen bond N1-H···N10 1.96 Å | 0.00
2: H17-N1-C2-C3 16°; C7-C8-C9-N10 -178°; C9-N10-C11-C12 -120°; N10 on C11 axial; hydrogen bond N1-H···N10 1.95 Å | 0.24
3: H17-N1-C2-C3 -171°; C7-C8-C9-N10 177°; C9-N10-C11-C12 -71°; N10 on C11 equatorial; hydrogen bond N1-H···N10 1.95 Å | 2.76
4: H17-N1-C2-C3 -171°; C7-C8-C9-N10 178°; C9-N10-C11-C12 127°; hydrogen bond N1-H···N10 1.96 Å | 4.63
5: H17-N1-C2-C3 146°; C7-C8-C9-N10 -10°; C9-N10-C11-C12 -114°; N10 on C11 equatorial | 6.17